**Computed isomers of C6H9NO3S (isolated molecules, 298.15 K, ±2 kJ/mol)**

isomer: enthalpy above the lowest of these (kJ/mol)
CS(=O)(=O)[C@H]1C=C(C(N)=O)C1: 0.0
CS(=O)(=O)C1=C[C@H](C(N)=O)C1: 17.4
C[S@](=O)C1=CCC[C@@H]1[N+](=O)[O-]: 256.4